**Effects of one substituent, calculated (gas phase, 298.15 K, from a machine-learned potential, ±0.02 eV)**

Bond dissociation enthalpy

| substituent | molecule | product | bond dissociation enthalpy (eV) |
| --- | --- | --- | --- |
| isopropyl | CC(C)COC(=O)c1cccc(CO)c1 | CC(C)COC(=O)c1[c]ccc(CO)c1 + [H] | 4.938 |
| methyl | CCOC(=O)c1cccc(CO)c1 | CCOC(=O)c1[c]ccc(CO)c1 + [H] | 4.938 |
| H | COC(=O)c1cccc(CO)c1 | COC(=O)c1[c]ccc(CO)c1 + [H] | 4.939 |
| methoxy | COCOC(=O)c1cccc(CO)c1 | COCOC(=O)c1[c]ccc(CO)c1 + [H] | 4.944 |
| hydroxy | O=C(OCO)c1cccc(CO)c1 | O=C(OCO)c1[c]ccc(CO)c1 + [H] | 4.948 |
| acetamido | CC(=O)NCOC(=O)c1cccc(CO)c1 | CC(=O)NCOC(=O)c1[c]ccc(CO)c1 + [H] | 4.954 |
| bromo | O=C(OCBr)c1cccc(CO)c1 | O=C(OCBr)c1[c]ccc(CO)c1 + [H] | 4.955 |
| methylsulfonyl | CS(=O)(=O)COC(=O)c1cccc(CO)c1 | CS(=O)(=O)COC(=O)c1[c]ccc(CO)c1 + [H] | 4.962 |

Loss of hydrogen from the alcohol

| substituent | molecule | product | reaction enthalpy (eV) |
| --- | --- | --- | --- |
| benzyl | O=C(OCCc1ccccc1)C(O)Br | O=C(Br)C(=O)OCCc1ccccc1 + [H][H] | 0.914 |
| H | COC(=O)C(O)Br | COC(=O)C(=O)Br + [H][H] | 0.920 |
| tert-butyl | CC(C)(C)COC(=O)C(O)Br | CC(C)(C)COC(=O)C(=O)Br + [H][H] | 0.923 |
| acetyl | CC(=O)COC(=O)C(O)Br | CC(=O)COC(=O)C(=O)Br + [H][H] | 0.929 |
| carboxy | O=C(O)COC(=O)C(O)Br | O=C(O)COC(=O)C(=O)Br + [H][H] | 0.934 |
| acetamido | CC(=O)NCOC(=O)C(O)Br | CC(=O)NCOC(=O)C(=O)Br + [H][H] | 0.936 |
| fluoro | O=C(OCF)C(O)Br | O=C(Br)C(=O)OCF + [H][H] | 0.944 |
| nitro | O=C(OC[N+](=O)[O-])C(O)Br | O=C(Br)C(=O)OC[N+](=O)[O-] + [H][H] | 0.954 |

Proton affinity

| substituent | molecule | product | proton affinity (eV) |
| --- | --- | --- | --- |
| cyano | CC(C)CC(N)CC#N | CC(C)CC([NH3+])CC#N | 9.318 |
| chloro | CC(C)CC(N)CCl | CC(C)CC([NH3+])CCl | 9.513 |
| methyl | CCC(N)CC(C)C | CCC([NH3+])CC(C)C | 9.750 |
| methylsulfonyl | CC(C)CC(N)CS(C)(=O)=O | CC(C)CC([NH3+])CS(C)(=O)=O | 9.819 |
| methoxy | COCC(N)CC(C)C | COCC([NH3+])CC(C)C | 9.857 |
| cyclopropyl | CC(C)CC(N)CC1CC1 | CC(C)CC([NH3+])CC1CC1 | 9.876 |
| carbamoyl | CC(C)CC(N)CC(N)=O | CC(C)CC([NH3+])CC(N)=O | 10.088 |
| aminomethyl | CC(C)CC(N)CCN | CC(C)CC([NH3+])CCN | 10.293 |